Bond lengths and angles of OB(O)c1n[nH]cc1/C=N\c1cc(Oc2cccnc2)ccn1, calculated (gas phase, atoms numbered as in the SMILES, hydrogens last)

bond,length (Å)
O1-B2,1.359
B2-O3,1.358
B2-C4,1.563
C4:N5,1.337
N5:N6,1.340
N6:C7,1.346
C7:C8,1.386
C8-C9,1.461
C9=N10,1.276
N10-C11,1.400
C11:C12,1.401
C12:C13,1.383
C13-O14,1.365
O14-C15,1.381
C15:C16,1.383
C16:C17,1.389
C17:C18,1.389
C18:N19,1.336
N19:C20,1.332
C13:C21,1.395
C21:C22,1.381
C22:N23,1.341
C8:C4,1.425
N23:C11,1.331
C20:C15,1.390
O1-H24,0.960
O3-H25,0.962
N6-H26,1.004
C7-H27,1.075
C9-H28,1.085
C12-H29,1.079
C16-H30,1.080
C17-H31,1.080
C18-H32,1.082
C20-H33,1.083
C21-H34,1.079
C22-H35,1.082

angle,value (degrees)
O1-B2-O3,120.0
O1-B2-C4,120.2
O3-B2-C4,119.8
B2-C4-N5,116.5
B2-C4-C8,133.0
N5-C4-C8,110.5
C4-N5-N6,105.1
N5-N6-C7,113.5
N6-C7-C8,106.2
C7-C8-C9,130.8
C7-C8-C4,104.7
C9-C8-C4,124.5
C8-C9-N10,129.1
C9-N10-C11,120.9